Bonds broken and formed, computed (gas phase, 298.15 K, bond dissociation enthalpies in kJ/mol, from a machine-learned potential, ±2 kJ/mol):

CC(C)c1nccc(Cl)n1 + ClCl -> CC(C)Cl + Clc1ccnc(Cl)n1; broken C-C in CC(C)c1nccc(Cl)n1 425, Cl-Cl in ClCl 242; formed C-Cl in CC(C)Cl 357, C-Cl in Clc1ccnc(Cl)n1 390; ΔH 667 - 747 = -80 kJ/mol

CCc1ccnc(C(C)C)n1 + ClCl -> CCc1ccnc(C(C)Cl)n1 + CCl; broken C-C in CCc1ccnc(C(C)C)n1 327, Cl-Cl in ClCl 242; formed C-Cl in CCc1ccnc(C(C)Cl)n1 303, C-Cl in CCl 350; ΔH 569 - 653 = -84 kJ/mol